Torsional profiles (computed, isolated molecules, the rest relaxed at each angle, atoms numbered as in the SMILES, hydrogens last, ±0.1 kcal/mol)

**ClCc1cncs1**

Cl1-C2-C3-C4 angle (degrees),torsional energy (kcal/mol)
0,1.2
30,1.4
60,1.4
90,0.3
120,0.0
150,1.0
180,2.0
210,1.0
240,0.0
270,0.3
300,1.4
330,1.4

**CCC(C)(C)C=O**

C1-C2-C3-C4 angle (degrees),torsional energy (kcal/mol)
0,4.9
30,2.5
60,0.7
90,2.2
120,4.8
150,2.0
180,0.0
210,2.0
240,4.8
270,2.2
300,0.7
330,2.5